Torsional profiles, computed (isolated molecules, the rest relaxed at each angle, atoms numbered as in the SMILES, hydrogens last, machine-learned potential, ±0.4 kJ/mol)

**O=C1CCC[C@@H]1c1ccc(F)cc1**

C5-C6-C7-C8 angle (degrees): energy (kJ/mol)
0: 0.0
30: 2.8
60: 3.3
90: 0.7
120: 0.5
150: 1.8
180: 0.0
210: 3.0
240: 3.4
270: 0.9
300: 0.4
330: 1.7

**CC/N=C(/C)OC**

C1-C2-N3-C4 angle (degrees): energy (kJ/mol)
0: 23.0
30: 18.7
60: 7.3
90: 1.2
120: 2.8
150: 1.5
180: 0.0
210: 1.5
240: 2.8
270: 1.2
300: 7.3
330: 18.7

**CC(=O)O/C=C/C#N**

C1-C2-O4-C5 angle (degrees): energy (kJ/mol)
0: 27.7
30: 31.2
60: 40.3
90: 44.1
120: 29.1
150: 8.2
180: 0.0
210: 8.2
240: 29.1
270: 44.1
300: 40.3
330: 31.2

**O=CCS**

O1-C2-C3-S4 angle (degrees): energy (kJ/mol)
0: 2.6
30: 5.5
60: 8.4
90: 2.7
120: 0.0
150: 3.1
180: 6.9
210: 3.1
240: 0.0
270: 2.7
300: 8.4
330: 5.5

**CS(=O)(=O)[C@@H]1CCN=N1**

C1-S2-C5-C6 angle (degrees): energy (kJ/mol)
0: 40.1
30: 28.3
60: 14.4
90: 15.2
120: 14.4
150: 3.4
180: 1.3
210: 15.6
240: 27.0
270: 21.3
300: 20.0
330: 33.2